Calculated isomers (gas phase, 298.15 K):

C16H26N4 (±0.04 eV):

isomer: relative enthalpy (eV)
- NC[C@H]1CCCCC[C@H]1CN[C@H]1CCc2cncnc21: 0.000
- C(=C\[C@H]1CCC[C@@H](Cn2cnnn2)C1)/C1CCCCC1: 0.853

C12H14O (±0.02 eV):

- CC(=O)C/C=C/Cc1ccccc1: 0.000
- C=C(C)/C=C/c1ccc(OC)cc1: 0.659
- C=CC/C=C/c1ccc(OC)cc1: 0.999
- OCCC#CCCc1ccccc1: 1.103
- C(=C/C1CCC1)/Oc1ccccc1: 1.197
- COc1ccc(/C=C/C2CC2)cc1: 1.211

C13H17N3O4 (±0.04 eV):

- CC(=O)Nc1ccccc1NC(=O)NC1COCOC1: 0.000
- O=C[C@]1(C(=O)OC2CCCCC2)CCOc2n[nH]nc21: 1.485

C9H14O2S (±0.02 eV):

- C#C[C@@H]1CC[C@H](S(C)(=O)=O)CC1: 0.000
- C#C[C@H]1CCC[C@H](S(C)(=O)=O)C1: 0.007
- C#C[C@H]1CCCC[C@H]1S(C)(=O)=O: 0.057
- C=C(C)[C@H]1C[C@H]1/C=C/S(C)(=O)=O: 0.506

C11H12N2O3S (±0.03 eV):

- C[S@](=O)[C@@H]1C(=O)NC(=O)[C@H]1c1ccc(N)cc1: 0.000
- CS(=O)(=O)CN(C=O)Cc1ccc(C#N)cc1: 0.804
- CS(=O)(=O)CC(=N)OCc1ccc(C#N)cc1: 1.225
- CS(=O)(=O)COC(=N)Cc1ccc(C#N)cc1: 1.258

C10H15ClO (±0.02 eV):

- CC(C)(C)C[C@H](Cl)c1ccco1: 0.000
- O=C1[C@H](CCl)CC[C@H]1C1CCC1: 0.248
- C=C[C@H](CCl)OC/C=C/C(=C)C: 1.635
- C=C[C@H](OC/C=C/CCl)C(=C)C: 1.807
- C=CO[C@H](/C=C/CCl)C1CCC1: 1.908
- C=CC[C@H](C=C)OC/C=C/CCl: 1.935

C15H18FN3O2S (±0.014 eV):

- CS[C@]1(C(=O)Oc2ccc(F)cn2)CCC[C@H](NCC#N)C1: 0.000
- CS[C@]1(C(=O)Oc2ccc(F)cn2)CCC[C@@H](NCC#N)C1: 0.081

C13H21F6N2OP (±0.014 eV):

- CP(C)C[C@](C)(C=O)N1C[C@@H](C(F)(F)F)CCN[C@H]1C(F)(F)F: 0.000
- CP(C)C[C@](C)(C=O)N1C[C@H](C(F)(F)F)CCN[C@@H]1C(F)(F)F: 0.044
- CP(C)C[C@](C)(C=O)N1C[C@@H](C(F)(F)F)CCN[C@@H]1C(F)(F)F: 0.131
- CP(C)C[C@](C)(C=O)N1C[C@H](C(F)(F)F)CCN[C@H]1C(F)(F)F: 0.137